**Enthalpies of isomers (calculated, gas phase, 298.15 K)**

C6H7BrO4 (±0.2 kcal/mol):

isomer: ΔH relative to the lowest isomer listed (kcal/mol)
CC(=O)O[C@@H]1C[C@@H](Br)OC1=O: 0.0
CC(=O)O[C@@H]1C[C@H](Br)OC1=O: 1.0

C8H8F3N7O2S (±0.3 kcal/mol):

CS(=O)(=O)[C@@H](F)n1nncc1/N=C/c1nn[nH]c1C(F)F: 0.0
CS(=O)(=O)[C@@H](F)n1nncc1/N=C\c1nn[nH]c1C(F)F: 5.8

C11H9NO3S (±0.7 kcal/mol):

CS(=O)(=O)C(=C=O)Cc1ccc(C#N)cc1: 0.0
CS(=O)(=O)CC(=C=O)c1ccc(C#N)cc1: 0.1

C8H7F3O4 (±0.7 kcal/mol):

C=C/C=C(\CC(=O)O)C(=O)OC(F)(F)F: 0.0
O=C(O)[C@@H](COC(F)(F)F)c1ccco1: 3.1
O=C(Cc1ccco1)OCOC(F)(F)F: 10.9
COc1cc(O)c(OC(F)(F)F)c(O)c1: 11.5
O=C(Cc1ccco1)[C@@H](O)OC(F)(F)F: 16.2
CC#CCC(=O)OC(=O)COC(F)(F)F: 32.8
C#CCCC(=O)OC(=O)COC(F)(F)F: 34.7

C5H9N (±0.16 kcal/mol):

C=C[C@@H]1C[C@@H]1N: 0.0
C=C[C@@H]1C[C@H]1N: 0.4

C8H14O2S (±0.2 kcal/mol):

CC(=O)O[C@H]1CC[C@H](S)CC1: 0.0
CC(=O)O[C@H]1CC[C@@H](S)CC1: 0.1